Tautomers (computed, isolated molecules, 298.15 K, ±0.8 kcal/mol):

| tautomer A | tautomer B | ΔH (A to B) (kcal/mol) | ΔG (A to B) (kcal/mol) |
| --- | --- | --- | --- |
| O=C(Cc1ncno1)NC1CCC2CSCCC21 | OC(C=C1NC=NO1)=NC1CCC2CSCCC21 | 26.7 | 27.1 |
| O=C(Cc1ncno1)NC1CCC2CSCCC21 | OC(=Cc1ncno1)NC1CCC2CSCCC21 | 9.0 | 9.3 |
| O=C(Cc1ncno1)NC1CCC2CSCCC21 | O=C(C=C1NC=NO1)NC1CCC2CSCCC21 | 15.1 | 15.4 |
| O=C(Cc1ncno1)NC1CCC2CSCCC21 | O=C(C=C1N=CNO1)NC1CCC2CSCCC21 | 27.8 | 27.5 |
| CSc1nc(CO)c[nH]1 | CSc1ncc(CO)[nH]1 | 0.4 | 0.5 |